**Calculated electron affinities of radicals (isolated molecules, 298.15 K, ±0.02 eV)**

| radical | anion | electron affinity (eV) |
| --- | --- | --- |
| [CH2]C(=O)NN1CCCCC1 | [CH2-]C(=O)NN1CCCCC1 | 1.634 |
| CC(=O)[N]N1CCCCC1 | CC(=O)[N-]N1CCCCC1 | 1.839 |